## Conformers, computed (isolated molecules, atoms numbered as in the SMILES, hydrogens last, ±0.004 eV)

### CC(=O)/C=C/N(C)Cc1ccc(F)cc1

| conformer | shape | energy above the lowest (eV) |
| --- | --- | --- |
| 1 | C1-C2-C4-C5 178°; C4-C5-N6-C7 5°; C5-N6-C8-C9 -95°; N6-C8-C9-C10 -131° | 0.000 |
| 2 | C1-C2-C4-C5 179°; C4-C5-N6-C7 4°; C5-N6-C8-C9 -97°; N6-C8-C9-C10 -137° | 0.000 |
| 3 | C1-C2-C4-C5 180°; C4-C5-N6-C7 6°; C5-N6-C8-C9 -93°; N6-C8-C9-C10 -123° | 0.000 |
| 4 | C1-C2-C4-C5 179°; C4-C5-N6-C7 6°; C5-N6-C8-C9 -90°; N6-C8-C9-C10 -120° | 0.002 |
| 5 | C1-C2-C4-C5 180°; C4-C5-N6-C7 2°; C5-N6-C8-C9 123°; N6-C8-C9-C10 -48° | 0.015 |

### CC(=O)C/C=C/N(C)CCN

| conformer | shape | energy above the lowest (eV) |
| --- | --- | --- |
| 1 | C1-C2-C4-C5 79°; C2-C4-C5-C6 -112°; C5-C6-N7-C8 4°; C6-N7-C9-C10 -84°; N7-C9-C10-N11 60° | 0.000 |
| 2 | C1-C2-C4-C5 -178°; C2-C4-C5-C6 127°; C5-C6-N7-C8 8°; C6-N7-C9-C10 144°; N7-C9-C10-N11 -62° | 0.013 |
| 3 | C1-C2-C4-C5 -61°; C2-C4-C5-C6 -106°; C5-C6-N7-C8 -9°; C6-N7-C9-C10 -142°; N7-C9-C10-N11 62° | 0.024 |
| 4 | C1-C2-C4-C5 81°; C2-C4-C5-C6 -113°; C5-C6-N7-C8 148°; C6-N7-C9-C10 -83°; N7-C9-C10-N11 -62° | 0.028 |
| 5 | C1-C2-C4-C5 -79°; C2-C4-C5-C6 112°; C5-C6-N7-C8 -6°; C6-N7-C9-C10 76°; N7-C9-C10-N11 -178° | 0.031 |

### CC(=O)C/C=C\N(C)CCN

| conformer | shape | energy above the lowest (eV) |
| --- | --- | --- |
| 1 | C1-C2-C4-C5 -84°; C2-C4-C5-C6 -75°; C5-C6-N7-C8 -12°; C6-N7-C9-C10 -101°; N7-C9-C10-N11 60°; hydrogen bond N11-H···O3 2.28 Å | 0.000 |
| 2 | C1-C2-C4-C5 -54°; C2-C4-C5-C6 -89°; C5-C6-N7-C8 177°; C6-N7-C9-C10 67°; N7-C9-C10-N11 -177°; hydrogen bond N11-H···O3 2.28 Å | 0.041 |
| 3 | C1-C2-C4-C5 -52°; C2-C4-C5-C6 -101°; C5-C6-N7-C8 -176°; C6-N7-C9-C10 -125°; N7-C9-C10-N11 175° | 0.043 |
| 4 | C1-C2-C4-C5 -68°; C2-C4-C5-C6 -94°; C5-C6-N7-C8 168°; C6-N7-C9-C10 -104°; N7-C9-C10-N11 -57° | 0.083 |
| 5 | C1-C2-C4-C5 74°; C2-C4-C5-C6 -92°; C5-C6-N7-C8 -25°; C6-N7-C9-C10 -137°; N7-C9-C10-N11 63° | 0.097 |

### CC(=O)C/C=C\N(C)CNC(C)=O

| conformer | shape | energy above the lowest (eV) |
| --- | --- | --- |
| 1 | C1-C2-C4-C5 75°; C2-C4-C5-C6 96°; C5-C6-N7-C8 -177°; C6-N7-C9-N10 -81°; N7-C9-N10-C11 -86°; hydrogen bond N10-H···O3 1.94 Å | 0.000 |
| 2 | C1-C2-C4-C5 -57°; C2-C4-C5-C6 -100°; C5-C6-N7-C8 -167°; C6-N7-C9-N10 -111°; N7-C9-N10-C11 -78°; hydrogen bond N10-H···O3 2.04 Å | 0.003 |
| 3 | C1-C2-C4-C5 164°; C2-C4-C5-C6 72°; C5-C6-N7-C8 10°; C6-N7-C9-N10 79°; N7-C9-N10-C11 103°; hydrogen bond N10-H···O3 2.25 Å | 0.009 |
| 4 | C1-C2-C4-C5 -95°; C2-C4-C5-C6 -77°; C5-C6-N7-C8 -13°; C6-N7-C9-N10 -77°; N7-C9-N10-C11 175°; hydrogen bond N10-H···O3 2.06 Å | 0.080 |

### CC(=O)CCN(C)/C=C\B(O)O

| conformer | shape | energy above the lowest (eV) |
| --- | --- | --- |
| 1 | C1-C2-C4-C5 -89°; C2-C4-C5-N6 -60°; C4-C5-N6-C7 96°; C5-N6-C8-C9 151°; C8-C9-B10-O11 -38°; hydrogen bond O11-H···O3 1.97 Å | 0.000 |
| 2 | C1-C2-C4-C5 -89°; C2-C4-C5-N6 -60°; C4-C5-N6-C7 95°; C5-N6-C8-C9 151°; C8-C9-B10-O11 -42°; hydrogen bond O11-H···O3 1.99 Å | 0.070 |
| 3 | C1-C2-C4-C5 -71°; C2-C4-C5-N6 -63°; C4-C5-N6-C7 86°; C5-N6-C8-C9 166°; C8-C9-B10-O11 -16° | 0.143 |

### CC(=O)CCN(C)/C=C/C1CC1

| conformer | shape | energy above the lowest (eV) |
| --- | --- | --- |
| 1 | C1-C2-C4-C5 -163°; C2-C4-C5-N6 70°; C4-C5-N6-C7 -132°; C5-N6-C8-C9 -9°; C8-C9-C10-C11 -147° | 0.000 |
| 2 | C1-C2-C4-C5 -165°; C2-C4-C5-N6 70°; C4-C5-N6-C7 -130°; C5-N6-C8-C9 -9°; C8-C9-C10-C11 -34° | 0.008 |
| 3 | C1-C2-C4-C5 -177°; C2-C4-C5-N6 176°; C4-C5-N6-C7 68°; C5-N6-C8-C9 147°; C8-C9-C10-C11 35° | 0.016 |
| 4 | C1-C2-C4-C5 -158°; C2-C4-C5-N6 69°; C4-C5-N6-C7 -130°; C5-N6-C8-C9 153°; C8-C9-C10-C11 -100° | 0.051 |
| 5 | C1-C2-C4-C5 174°; C2-C4-C5-N6 -176°; C4-C5-N6-C7 -72°; C5-N6-C8-C9 11°; C8-C9-C10-C11 -100° | 0.055 |